**Computed conformers (gas phase, atoms numbered as in the SMILES, hydrogens last, ±0.1 kcal/mol)**

CO[C@](O)(CCC(C)=O)[Si](C)(C)C

conformer	shape	energy above the lowest (kcal/mol)
1	C1-O2-C3-O4 -60°; O2-C3-O4-H17 -79°; O2-C3-C5-C6 36°; C3-C5-C6-C7 69°; C5-C6-C7-C8 174°; hydrogen bond O4-H···O9 1.81 Å	0.00
2	C1-O2-C3-O4 -36°; O2-C3-O4-H17 -56°; O2-C3-C5-C6 77°; C3-C5-C6-C7 -47°; C5-C6-C7-C8 -84°; hydrogen bond O4-H···O9 2.03 Å	1.95
3	C1-O2-C3-O4 45°; O2-C3-O4-H17 -90°; O2-C3-C5-C6 168°; C3-C5-C6-C7 -86°; C5-C6-C7-C8 -165°; hydrogen bond O4-H···O9 1.92 Å	2.28
4	C1-O2-C3-O4 44°; O2-C3-O4-H17 66°; O2-C3-C5-C6 -56°; C3-C5-C6-C7 75°; C5-C6-C7-C8 -132°	2.72
5	C1-O2-C3-O4 60°; O2-C3-O4-H17 64°; O2-C3-C5-C6 -57°; C3-C5-C6-C7 175°; C5-C6-C7-C8 -86°	3.34

CO[C@](O)(CCC(C)=O)c1ccccc1

conformer	shape	energy above the lowest (kcal/mol)
1	C1-O2-C3-O4 -56°; O2-C3-O4-H19 -84°; O2-C3-C5-C6 42°; C3-C5-C6-C7 74°; C5-C6-C7-C8 164°; hydrogen bond O4-H···O9 1.78 Å	0.00
2	C1-O2-C3-O4 -52°; O2-C3-O4-H19 -53°; O2-C3-C5-C6 76°; C3-C5-C6-C7 -45°; C5-C6-C7-C8 -84°; hydrogen bond O4-H···O9 2.00 Å	1.21

CO[C@](O)(CCC(C)=O)c1ccncc1

conformer	shape	energy above the lowest (kcal/mol)
1	C1-O2-C3-O4 -55°; O2-C3-O4-H19 -82°; O2-C3-C5-C6 40°; C3-C5-C6-C7 71°; C5-C6-C7-C8 167°; hydrogen bond O4-H···O9 1.77 Å	0.00
2	C1-O2-C3-O4 -56°; O2-C3-O4-H19 -86°; O2-C3-C5-C6 174°; C3-C5-C6-C7 -84°; C5-C6-C7-C8 -173°; hydrogen bond O4-H···O9 1.96 Å	0.32
3	C1-O2-C3-O4 -60°; O2-C3-O4-H19 -60°; O2-C3-C5-C6 -178°; C3-C5-C6-C7 -176°; C5-C6-C7-C8 -179°	3.07

CO[C@](O)(CCCO)C(F)F

conformer	shape	energy above the lowest (kcal/mol)
1	C1-O2-C3-O4 -54°; O2-C3-O4-H15 -72°; O2-C3-C5-C6 53°; C3-C5-C6-C7 81°; C5-C6-C7-O8 -73°; hydrogen bond O4-H···O8 1.76 Å	0.00
2	C1-O2-C3-O4 61°; O2-C3-O4-H15 65°; O2-C3-C5-C6 -53°; C3-C5-C6-C7 175°; C5-C6-C7-O8 63°	0.69
3	C1-O2-C3-O4 63°; O2-C3-O4-H15 65°; O2-C3-C5-C6 -47°; C3-C5-C6-C7 -107°; C5-C6-C7-O8 67°	1.38
4	C1-O2-C3-O4 -54°; O2-C3-O4-H15 81°; O2-C3-C5-C6 76°; C3-C5-C6-C7 -57°; C5-C6-C7-O8 -50°; hydrogen bond O8-H···O2 2.06 Å	1.53
5	C1-O2-C3-O4 -59°; O2-C3-O4-H15 -70°; O2-C3-C5-C6 61°; C3-C5-C6-C7 -177°; C5-C6-C7-O8 -178°	2.65

CO[C@](O)(CCCO)N(C)C

conformer	shape	energy above the lowest (kcal/mol)
1	C1-O2-C3-O4 -53°; O2-C3-O4-H15 83°; O2-C3-C5-C6 76°; C3-C5-C6-C7 -56°; C5-C6-C7-O8 -51°; hydrogen bond O8-H···O2 2.05 Å	0.00
2	C1-O2-C3-O4 57°; O2-C3-O4-H15 -164°; O2-C3-C5-C6 -167°; C3-C5-C6-C7 -91°; C5-C6-C7-O8 69°; hydrogen bond O4-H···O8 1.81 Å	2.26
3	C1-O2-C3-O4 57°; O2-C3-O4-H15 -100°; O2-C3-C5-C6 -49°; C3-C5-C6-C7 -77°; C5-C6-C7-O8 79°; hydrogen bond O8-H···N9 1.86 Å	2.76
4	C1-O2-C3-O4 -179°; O2-C3-O4-H15 30°; O2-C3-C5-C6 45°; C3-C5-C6-C7 176°; C5-C6-C7-O8 177°	3.04
5	C1-O2-C3-O4 -53°; O2-C3-O4-H15 83°; O2-C3-C5-C6 46°; C3-C5-C6-C7 62°; C5-C6-C7-O8 171°	3.15

CO[C@](O)(CCCl)B(O)O

conformer	shape	energy above the lowest (kcal/mol)
1	C1-O2-C3-O4 60°; O2-C3-O4-H14 67°; O2-C3-C5-C6 -56°; C3-C5-C6-Cl7 180°; O2-C3-B8-O9 169°; hydrogen bond O10-H···O2 2.11 Å	0.00
2	C1-O2-C3-O4 61°; O2-C3-O4-H14 62°; O2-C3-C5-C6 -57°; C3-C5-C6-Cl7 179°; O2-C3-B8-O9 -164°; hydrogen bond O10-H···O2 2.18 Å	1.00
3	C1-O2-C3-O4 56°; O2-C3-O4-H14 -93°; O2-C3-C5-C6 -45°; C3-C5-C6-Cl7 -64°; O2-C3-B8-O9 174°; hydrogen bond O10-H···O2 2.13 Å	1.80